Calculated electron affinities of radicals (gas phase, 298.15 K, ±0.5 kcal/mol)

| radical | anion | electron affinity (kcal/mol) |
| --- | --- | --- |
| C#CCC(=O)[CH]CC | C#CCC(=O)[CH-]CC | 44.1 |
| C#C[CH]C(=O)CCC | C#C[CH-]C(=O)CCC | 48.7 |
| [C]#CCC(=O)CCC | [C-]#CCC(=O)CCC | 75.3 |
| [O]B(O)C=C=Cc1ccc(Cl)cc1 | [O-]B(O)C=C=Cc1ccc(Cl)cc1 | 81.3 |